## Proton affinities of CC(=O)OC1CCCC(O)N1 (computed, isolated molecules, 298.15 K, machine-learned potential, ±0.5 kcal/mol)

| ion formed | atom | proton affinity (kcal/mol) |
| --- | --- | --- |
| CC(=O)OC1CCCC(O)[NH2+]1 | N | 222.2 |